# Heats of reaction (computed, gas phase, 298.15 K, from a machine-learned potential, ±2 kJ/mol)

| reaction | type | heat of reaction (kJ/mol) | Gibbs energy of reaction (kJ/mol) |
| --- | --- | --- | --- |
| CCP(C)(C)=O + CN (methylamine) → CP(C)(=O)CCN + C (methane) | reverse of the exchange of groups with methane | -25 | -15 |
| CP(=O)(CCl)CCN + Cl (hydrogen chloride) → CP(C)(=O)CCN + ClCl (chlorine) | reverse of the chlorination of a saturated carbon | 105 | 103 |
| C=CP(C)(C)=O + O (water) → CP(C)(=O)CCO | reverse of the loss of water | -54 | -5 |
| CP(C)(=O)CC(O)Cl + Cl (hydrogen chloride) → CP(C)(=O)CCO + ClCl (chlorine) | reverse of the chlorination of a saturated carbon | 147 | 142 |
| CP(C)(=O)CCc1ccccc1Cl + Cl (hydrogen chloride) → CP(C)(=O)CCc1ccccc1 + ClCl (chlorine) | reverse of the chlorination of the aromatic ring | 128 | 125 |
| CP(C)(=O)C(Cl)Cc1ccccc1 + Cl (hydrogen chloride) → CP(C)(=O)CCc1ccccc1 + ClCl (chlorine) | reverse of the chlorination of a saturated carbon | 118 | 115 |